## Conformers (computed, isolated molecules, atoms numbered as in the SMILES, hydrogens last, from a machine-learned potential, ±0.4 kJ/mol)

### O=[N+]([O-])c1ccc(/C=C\C=N/S)cc1

conformer  shape                                                                        ΔE (kJ/mol)
1          O1-N2-C4-C5 0°; C6-C7-C8-C9 37°; C8-C9-C10-N11 -166°; C10-N11-S12-H20 -175°  0.0
2          O1-N2-C4-C5 0°; C6-C7-C8-C9 90°; C8-C9-C10-N11 180°; C10-N11-S12-H20 180°    8.2
3          O1-N2-C4-C5 1°; C6-C7-C8-C9 -147°; C8-C9-C10-N11 54°; C10-N11-S12-H20 172°   11.6

### C[C@@H](CCl)c1nnn(C(N)=O)n1

conformer  shape                                                                       ΔE (kJ/mol)
1          C1-C2-C3-Cl4 63°; C1-C2-C5-N6 177°; N7-N8-C9-N10 -1°; N8-C9-N10-H19 1°      0.0
2          C1-C2-C3-Cl4 -175°; C1-C2-C5-N6 -64°; N7-N8-C9-N10 -178°; N8-C9-N10-H19 3°  0.3
3          C1-C2-C3-Cl4 63°; C1-C2-C5-N6 175°; N7-N8-C9-N10 179°; N8-C9-N10-H19 -178°  0.9
4          C1-C2-C3-Cl4 -64°; C1-C2-C5-N6 -65°; N7-N8-C9-N10 0°; N8-C9-N10-H19 180°    1.0
5          C1-C2-C3-Cl4 -65°; C1-C2-C5-N6 106°; N7-N8-C9-N10 0°; N8-C9-N10-H19 1°      1.3

### CS(=O)(=O)c1cc2ccccc2o1

conformer  shape              ΔE (kJ/mol)
1          C1-S2-C5-C6 116°   0.0
2          C1-S2-C5-C6 -179°  14.0

### O=C(CC1CC1)c1ccc(C(F)(F)F)cc1

conformer  shape                                                                       ΔE (kJ/mol)
1          O1-C2-C3-C4 4°; C2-C3-C4-C5 158°; O1-C2-C7-C8 178°; C9-C10-C11-F12 152°     0.0
2          O1-C2-C3-C4 105°; C2-C3-C4-C5 -73°; O1-C2-C7-C8 -8°; C9-C10-C11-F12 31°     0.4
3          O1-C2-C3-C4 104°; C2-C3-C4-C5 -146°; O1-C2-C7-C8 176°; C9-C10-C11-F12 70°   0.5
4          O1-C2-C3-C4 -84°; C2-C3-C4-C5 -157°; O1-C2-C7-C8 -173°; C9-C10-C11-F12 22°  3.4
5          O1-C2-C3-C4 83°; C2-C3-C4-C5 157°; O1-C2-C7-C8 173°; C9-C10-C11-F12 158°    3.5

### COC(C)(C)CCl

conformer  shape                                ΔE (kJ/mol)
1          C1-O2-C3-C4 63°; O2-C3-C6-Cl7 -180°  0.0
2          C1-O2-C3-C4 44°; O2-C3-C6-Cl7 -179°  1.9
3          C1-O2-C3-C4 175°; O2-C3-C6-Cl7 -84°  6.6

### CNC(=O)[C@@H]1C[C@@](CCO)(C(N)=O)[C@@H](C(=O)OC)[C@H]1Br

conformer  shape                                                                                                                        ΔE (kJ/mol)
1          C1-N2-C3-O4 -2°; N2-C3-C5-C6 -101°; C6-C7-C8-C9 84°; C7-C8-C9-O10 -57°; C8-C9-O10-H32 77°; hydrogen bond O10-H···O13 2.02 Å  0.0
2          C1-N2-C3-O4 0°; N2-C3-C5-C6 -94°; C6-C7-C8-C9 67°; C7-C8-C9-O10 -71°; C8-C9-O10-H32 172°; hydrogen bond N12-H···O16 1.89 Å   1.9
3          C1-N2-C3-O4 3°; N2-C3-C5-C6 -134°; C6-C7-C8-C9 62°; C7-C8-C9-O10 -73°; C8-C9-O10-H32 -35°; hydrogen bond O10-H···O4 2.01 Å   2.4
4          C1-N2-C3-O4 -1°; N2-C3-C5-C6 -107°; C6-C7-C8-C9 64°; C7-C8-C9-O10 178°; C8-C9-O10-H32 66°; hydrogen bond N12-H···O16 1.90 Å  3.9
5          C1-N2-C3-O4 6°; N2-C3-C5-C6 -138°; C6-C7-C8-C9 179°; C7-C8-C9-O10 177°; C8-C9-O10-H32 64°                                    8.1